Bond dissociation enthalpy by substituent, computed (gas phase, 298.15 K, from a machine-learned potential, ±0.4 kcal/mol)

| substituent | molecule | product | bond dissociation enthalpy (kcal/mol) |
| --- | --- | --- | --- |
| H | CC(N)CS | C[C](N)CS + [H] | 90.0 |
| hydroxymethyl | NC(CS)CCO | N[C](CS)CCO + [H] | 90.8 |
| isopropyl | CC(C)CC(N)CS | CC(C)C[C](N)CS + [H] | 89.8 |
| chloro | NC(CS)CCl | N[C](CS)CCl + [H] | 88.1 |
| acetyl | CC(=O)CC(N)CS | CC(=O)C[C](N)CS + [H] | 90.7 |
| methylthio | CSCC(N)CS | CSC[C](N)CS + [H] | 88.5 |
| phenyl | NC(CS)Cc1ccccc1 | N[C](CS)Cc1ccccc1 + [H] | 90.1 |
| cyclopropyl | NC(CS)CC1CC1 | N[C](CS)CC1CC1 + [H] | 89.5 |
| nitro | NC(CS)C[N+](=O)[O-] | N[C](CS)C[N+](=O)[O-] + [H] | 88.3 |
| methyl | CCC(N)CS | CC[C](N)CS + [H] | 90.3 |
| formyl | NC(CS)CC=O | N[C](CS)CC=O + [H] | 89.6 |
| vinyl | C=CCC(N)CS | C=CC[C](N)CS + [H] | 90.3 |
| benzyl | NC(CS)CCc1ccccc1 | N[C](CS)CCc1ccccc1 + [H] | 89.7 |
| dimethylamino | CN(C)CC(N)CS | CN(C)C[C](N)CS + [H] | 88.8 |
| ethyl | CCCC(N)CS | CCC[C](N)CS + [H] | 90.7 |
| methoxy | COCC(N)CS | COC[C](N)CS + [H] | 89.7 |
| hydroxy | NC(CO)CS | N[C](CO)CS + [H] | 91.0 |
| carbamoyl | NC(=O)CC(N)CS | N[C](CS)CC(N)=O + [H] | 90.9 |
| ethynyl | C#CCC(N)CS | C#CC[C](N)CS + [H] | 90.0 |
| acetoxy | CC(=O)OCC(N)CS | CC(=O)OC[C](N)CS + [H] | 87.3 |
| aminomethyl | NCCC(N)CS | NCC[C](N)CS + [H] | 89.5 |
| carboxy | NC(CS)CC(=O)O | N[C](CS)CC(=O)O + [H] | 90.7 |
| methoxycarbonyl | COC(=O)CC(N)CS | COC(=O)C[C](N)CS + [H] | 89.6 |
| bromo | NC(CS)CBr | N[C](CS)CBr + [H] | 84.9 |
| tert-butyl | CC(C)(C)CC(N)CS | CC(C)(C)C[C](N)CS + [H] | 87.8 |
| cyano | N#CCC(N)CS | N#CC[C](N)CS + [H] | 90.1 |
| trifluoromethyl | NC(CS)CC(F)(F)F | N[C](CS)CC(F)(F)F + [H] | 89.4 |
| mercapto | NC(CS)CS | N[C](CS)CS + [H] | 88.7 |
| methylsulfonyl | CS(=O)(=O)CC(N)CS | CS(=O)(=O)C[C](N)CS + [H] | 88.2 |
| fluoro | NC(CF)CS | N[C](CF)CS + [H] | 89.2 |
| amino | NCC(N)CS | NC[C](N)CS + [H] | 88.5 |